Isomers of C5H9O5P, computed (gas phase, 298.15 K, from a machine-learned potential, ±0.5 kcal/mol):

isomer: enthalpy above the lowest of these (kcal/mol)
- C=CCCC(=O)OP(=O)(O)O: 0.0
- O=C(CC1CC1)OP(=O)(O)O: 6.1
- O=CC/C=C\COP(=O)(O)O: 14.5
- CC#C[C@@H](O)COP(=O)(O)O: 34.8
- C#CC[C@@H](CO)OP(=O)(O)O: 38.0